## Computed electron affinities of radicals (gas phase, 298.15 K, ±0.02 eV)

radical: anion, electron affinity (eV)
- CS[C](C(N)=O)c1ccccc1: CS[C-](C(N)=O)c1ccccc1, 2.132
- CSC(C([NH])=O)c1ccccc1: CSC(C([NH-])=O)c1ccccc1, 3.237
- N#C[CH]CCCCS: N#C[CH-]CCCCS, 1.607
- N#CCCCCC[S]: N#CCCCCC[S-], 2.406
- [NH]Cc1cc(N)oc1C(F)(F)F: [NH-]Cc1cc(N)oc1C(F)(F)F, 1.184
- [NH]c1cc(CN)c(C(F)(F)F)o1: [NH-]c1cc(CN)c(C(F)(F)F)o1, 1.992
- [NH]C(=O)c1nccc(C2CC2)n1: [NH-]C(=O)c1nccc(C2CC2)n1, 3.003
- [O]C(=O)c1ncns1: O=C([O-])c1ncns1, 4.288
- [CH2]C(=O)C1CCCC(SC)O1: [CH2-]C(=O)C1CCCC(SC)O1, 2.019
- COC(=O)[C]1CC1(C)N: COC(=O)[C-]1CC1(C)N, 1.830
- C=CC1[CH]C(=O)N(N(C)C)C1: C=CC1[CH-]C(=O)N(N(C)C)C1, 1.831
- C=CC=C(C(=O)c1ccc([NH])cc1)C(C)C: C=CC=C(C(=O)c1ccc([NH-])cc1)C(C)C, 2.515
- [CH2]C(=O)NC1CC(N)OC1=O: [CH2-]C(=O)NC1CC(N)OC1=O, 1.863
- CC(=O)[N]C1CC(N)OC1=O: CC(=O)[N-]C1CC(N)OC1=O, 3.121
- CC(=O)N[C]1CC(N)OC1=O: CC(=O)N[C-]1CC(N)OC1=O, 1.782